Calculated conformers of c1ccn(CS[C@@H]2CN[C@H]3CCCC[C@H]3C2)c1 (isolated molecules, atoms numbered as in the SMILES, hydrogens last, ±0.4 kJ/mol)

conformer: shape | energy above the lowest (kJ/mol)
1: C3-N4-C5-S6 107°; N4-C5-S6-C7 -57°; C5-S6-C7-C8 -75°; S6 on C7 equatorial; C11 on C10 equatorial; C14 on C15 axial; N9 on C10 axial; C16 on C15 equatorial | 0.0
2: C3-N4-C5-S6 62°; N4-C5-S6-C7 54°; C5-S6-C7-C8 -168°; S6 on C7 equatorial; C11 on C10 equatorial; C14 on C15 axial; N9 on C10 axial; C16 on C15 equatorial | 0.4
3: C3-N4-C5-S6 121°; N4-C5-S6-C7 -63°; C5-S6-C7-C8 78°; S6 on C7 equatorial; C11 on C10 equatorial; C14 on C15 axial; N9 on C10 axial; C16 on C15 equatorial | 1.8
4: C3-N4-C5-S6 107°; N4-C5-S6-C7 -59°; C5-S6-C7-C8 -147°; S6 on C7 equatorial; C11 on C10 equatorial; C14 on C15 axial; N9 on C10 axial; C16 on C15 equatorial | 3.2
5: C3-N4-C5-S6 57°; N4-C5-S6-C7 62°; C5-S6-C7-C8 52°; S6 on C7 equatorial; C11 on C10 equatorial; C14 on C15 axial; N9 on C10 axial; C16 on C15 equatorial | 4.5